Isomers (computed, isolated molecules, 298.15 K)

**C10H18N2O2 (±0.03 eV)**

isomer	enthalpy above the lowest of these (eV)
NC(=O)[C@@H]1CCC[C@H]2OCNCC[C@H]21	0.751
CC(=O)N[C@@H]1CC(=O)N(C(C)(C)C)C1	0.000

**C9H17N (±0.009 eV)**

isomer	enthalpy above the lowest of these (eV)
CN[C@@H]1CC[C@H]2CCC[C@@H]21	0.405
CN[C@@H]1CC[C@@H]2CCC[C@H]21	0.373
CN[C@@H]1CC[C@@H]2CCC[C@@H]21	0.033
CN[C@@H]1CC[C@H]2CCC[C@H]21	0.000

**C8H8N2O2 (±0.01 eV)**

isomer	enthalpy above the lowest of these (eV)
O=C(O)[C@@H]1N[C@@H]1c1ccncc1	0.168
O=C(O)[C@@H]1N[C@H]1c1ccncc1	0.000

**C8H11FO (±0.02 eV)**

isomer	enthalpy above the lowest of these (eV)
O=C(/C=C/CF)CC1CC1	0.288
C=CCCC(=O)/C=C/CF	0.000